Electron affinities of radicals (computed, isolated molecules, 298.15 K, from a machine-learned potential, ±2 kJ/mol):

radical: anion; electron affinity (kJ/mol)
O=C([CH]c1ccccc1)OCc1ccccc1: O=C([CH-]c1ccccc1)OCc1ccccc1; 203.9
ClC1=Cc2cccc(Cl)c2[N]1: Clc1cc2cccc(Cl)c2[n-]1; 293.0
[O]B(O)CC=C=O: O=C=CCB([O-])O; 315.5
N#Cc1ccc(C([NH])=O)c(C(N)=O)c1: N#Cc1ccc(C([NH-])=O)c(C(N)=O)c1; 390.8
N#Cc1ccc(C(N)=O)c(C([NH])=O)c1: N#Cc1ccc(C(N)=O)c(C([NH-])=O)c1; 396.1
C=CCC1=CC=C(C#CC)[N]1: C=CCc1ccc(C#CC)[n-]1; 214.8
[CH2]S(=O)(=O)C1CCCC1C(=O)O: [CH2-]S(=O)(=O)C1CCCC1C(=O)O; 286.5
CS(=O)(=O)[C]1CCCC1C(=O)O: CS(=O)(=O)[C-]1CCCC1C(=O)O; 242.0
CS(=O)(=O)C1CCC[C]1C(=O)O: CS(=O)(=O)C1CCC[C-]1C(=O)O; 228.6
CS(=O)(=O)C1CCCC1C([O])=O: CS(=O)(=O)C1CCCC1C(=O)[O-]; 389.8